# Bonds broken and formed, calculated (gas phase, 298.15 K, bond dissociation enthalpies in kJ/mol, ±2 kJ/mol)

CSC1=CC1 + S -> SC1=CC1 + CS: ΔH 19.9 kJ/mol
  broken: C-S in CSC1=CC1 364.8, S-H in S 380.5
  formed: C-S in SC1=CC1 365.1, S-H in CS 360.3

CSC1C=C1NC(C)=O + O -> CC(=O)NO + CSC1C=C1: ΔH 202.1 kJ/mol
  broken: N-C in CSC1C=C1NC(C)=O 444.9, O-H in O 496.4
  formed: N-O in CC(=O)NO 294.1, C-H in CSC1C=C1 445.1

C[Si](C)(C)C1=CC1CF + C -> CC1C=C1[Si](C)(C)C + CF: ΔH 30.2 kJ/mol
  broken: C-C in C[Si](C)(C)C1=CC1CF 391.0, C-H in C 438.0
  formed: C-C in CC1C=C1[Si](C)(C)C 376.1, C-H in CF 422.7